Computed bond dissociation enthalpy by substituent (isolated molecules, 298.15 K, machine-learned potential, ±0.6 kcal/mol):

substituent	molecule	product	bond dissociation enthalpy (kcal/mol)
benzyl	CC(C)(C)C1CCN(Cc2ccccc2)CC1	CC(C)(C)C1C[CH]N(Cc2ccccc2)CC1 + [H]	92.2
hydroxy	CC(C)(C)C1CCN(O)CC1	CC(C)(C)C1C[CH]N(O)CC1 + [H]	95.2
ethynyl	C#CN1CCC(C(C)(C)C)CC1	C#CN1[CH]CC(C(C)(C)C)CC1 + [H]	93.4
isopropyl	CC(C)N1CCC(C(C)(C)C)CC1	CC(C)N1[CH]CC(C(C)(C)C)CC1 + [H]	91.1
carbamoyl	CC(C)(C)C1CCN(C(N)=O)CC1	CC(C)(C)C1C[CH]N(C(N)=O)CC1 + [H]	91.4
formyl	CC(C)(C)C1CCN(C=O)CC1	CC(C)(C)C1C[CH]N(C=O)CC1 + [H]	93.4
fluoro	CC(C)(C)C1CCN(F)CC1	CC(C)(C)C1C[CH]N(F)CC1 + [H]	96.2
methoxycarbonyl	COC(=O)N1CCC(C(C)(C)C)CC1	COC(=O)N1[CH]CC(C(C)(C)C)CC1 + [H]	93.5
mercapto	CC(C)(C)C1CCN(S)CC1	CC(C)(C)C1C[CH]N(S)CC1 + [H]	93.7
nitro	CC(C)(C)C1CCN([N+](=O)[O-])CC1	CC(C)(C)C1C[CH]N([N+](=O)[O-])CC1 + [H]	92.8
tert-butyl	CC(C)(C)C1CCN(C(C)(C)C)CC1	CC(C)(C)C1C[CH]N(C(C)(C)C)CC1 + [H]	91.2
amino	CC(C)(C)C1CCN(N)CC1	CC(C)(C)C1C[CH]N(N)CC1 + [H]	92.8
carboxy	CC(C)(C)C1CCN(C(=O)O)CC1	CC(C)(C)C1C[CH]N(C(=O)O)CC1 + [H]	93.5
aminomethyl	CC(C)(C)C1CCN(CN)CC1	CC(C)(C)C1C[CH]N(CN)CC1 + [H]	91.5
ethyl	CCN1CCC(C(C)(C)C)CC1	CCN1[CH]CC(C(C)(C)C)CC1 + [H]	92.1
methoxy	CON1CCC(C(C)(C)C)CC1	CON1[CH]CC(C(C)(C)C)CC1 + [H]	93.8
acetamido	CC(=O)NN1CCC(C(C)(C)C)CC1	CC(=O)NN1[CH]CC(C(C)(C)C)CC1 + [H]	93.8
phenyl	CC(C)(C)C1CCN(c2ccccc2)CC1	CC(C)(C)C1C[CH]N(c2ccccc2)CC1 + [H]	90.4
trifluoromethyl	CC(C)(C)C1CCN(C(F)(F)F)CC1	CC(C)(C)C1C[CH]N(C(F)(F)F)CC1 + [H]	95.2
hydroxymethyl	CC(C)(C)C1CCN(CO)CC1	CC(C)(C)C1C[CH]N(CO)CC1 + [H]	91.5